## Isomers (calculated, isolated molecules, 298.15 K, from a machine-learned potential, ±0.9 kJ/mol)

### C12H19FNPS

{"isomer": "C#C[C@]1(CF)C[C@H](P(C)C)[C@@H]2NCS[C@H]2C1", "enthalpy_above_the_lowest_of_these_kj_per_mol": 25.5}
{"isomer": "C#C[C@]1(CF)C[C@H](P(C)C)[C@H]2NCS[C@H]2C1", "enthalpy_above_the_lowest_of_these_kj_per_mol": 11.7}
{"isomer": "C#C[C@]1(CF)C[C@H]2SCN[C@@H]2[C@@H](P(C)C)C1", "enthalpy_above_the_lowest_of_these_kj_per_mol": 3.8}
{"isomer": "C#C[C@]1(CF)C[C@H]2SCN[C@H]2[C@@H](P(C)C)C1", "enthalpy_above_the_lowest_of_these_kj_per_mol": 0.0}

### C8H16O2S2

{"isomer": "CS(=O)(=O)[C@H]1CCCC[C@@H](S)C1", "enthalpy_above_the_lowest_of_these_kj_per_mol": 1.9}
{"isomer": "CS(=O)(=O)[C@H]1CCCC[C@H](S)C1", "enthalpy_above_the_lowest_of_these_kj_per_mol": 0.0}

### C9H16O2

{"isomer": "COCCC(=O)/C=C\\C(C)C", "enthalpy_above_the_lowest_of_these_kj_per_mol": 6.4}
{"isomer": "COCCC(=O)/C=C/C(C)C", "enthalpy_above_the_lowest_of_these_kj_per_mol": 0.0}

### C9H17NO

{"isomer": "O[C@]12CCCC[C@H]1CCCN2", "enthalpy_above_the_lowest_of_these_kj_per_mol": 8.2}
{"isomer": "O[C@]12CCCC[C@@H]1CCCN2", "enthalpy_above_the_lowest_of_these_kj_per_mol": 0.0}